Electron affinities of radicals, calculated (gas phase, 298.15 K, machine-learned potential, ±0.019 eV)

radical: anion | electron affinity (eV)
COC(=O)[C](C)Br: COC(=O)[C-](C)Br | 1.762